Distorted molecules: calculated forces (eV/Å, ±0.009) and positions (Å); atoms in the order of the SMILES, hydrogens last

C#CC[C@H]1CC[C@@H](OC(C)=O)C1

Energy above the relaxed shape: 9.156 eV

26
forces, positions
C 0.558 1.283 0.826 0.494 1.547 2.252
C -2.191 2.352 0.311 0.911 0.410 2.130
C 2.822 -4.013 8.362 0.896 -0.969 1.977
C 11.139 -1.417 -2.816 0.291 -1.609 0.886
C -10.146 5.146 -3.110 -0.998 -1.462 0.807
C -1.310 -2.351 -2.372 -1.342 -1.390 -0.725
C -1.600 1.686 -5.422 -0.131 -0.641 -1.229
O -1.380 -6.530 1.255 -0.659 0.961 -1.338
C 6.780 4.732 -0.526 0.104 1.771 -1.870
C -6.408 1.519 -2.753 -0.191 3.121 -1.448
O -1.714 -3.234 -0.339 1.279 1.791 -2.335
C -9.168 -15.416 -2.580 1.066 -0.803 -0.363
H 0.119 -1.147 -0.734 0.358 2.577 2.618
H -1.060 -0.296 -1.475 1.939 -1.266 2.352
H 1.116 2.488 -2.368 0.316 -1.692 3.099
H -0.126 0.549 0.390 0.636 -2.656 0.751
H -0.054 -2.411 -0.173 -1.267 -0.357 1.162
H -1.061 -1.116 1.691 -1.612 -2.225 1.139
H 2.913 -0.380 1.738 -2.430 -1.054 -1.193
H 0.122 2.806 1.508 -1.277 -2.539 -1.240
H -0.701 1.197 2.590 0.104 -0.926 -2.381
H -0.274 -0.035 -0.354 0.389 3.900 -1.915
H 0.095 0.103 2.641 -0.156 3.189 -0.428
H 3.666 0.970 0.804 -1.521 3.129 -1.712
H 7.864 11.775 0.747 1.514 -0.057 -0.410
H 0.000 1.739 2.160 1.532 -1.642 -1.081

C/[N+]([O-])=C\C(=O)O

Energy above the relaxed shape: 1.190 eV

12
forces, positions
C 0.933 2.189 -0.375 0.473 1.586 0.048
N -4.916 -0.597 -0.641 -0.716 0.859 -0.155
O 2.593 -1.530 0.394 -1.820 1.610 -0.325
C 1.148 -0.147 0.083 -0.875 -0.469 -0.171
C 4.251 10.400 1.461 0.279 -1.415 0.039
O -2.838 -1.134 -1.136 1.452 -0.992 0.328
O -4.586 -6.592 -0.778 -0.026 -2.571 0.065
H -0.093 0.017 1.131 0.940 1.339 0.970
H 0.288 -0.102 -0.923 1.235 1.278 -0.631
H 0.357 -1.505 0.292 0.211 2.680 -0.074
H 0.539 0.648 -0.048 -1.881 -0.894 -0.282
H 2.324 -1.646 0.537 0.709 -3.103 0.202